Bond dissociation enthalpies, calculated (gas phase, 298.15 K, machine-learned potential, ±2 kJ/mol)

**CC(=O)Nc1cncc(CN)c1**

bond,radicals formed,bond dissociation enthalpy (kJ/mol)
C-H,CC(=O)Nc1[c]c(CN)cnc1 + [H],470.2
C-N,CC([NH])=O + NCc1c[c]cnc1,458.8
C-H,CC(=O)Nc1cn[c]c(CN)c1 + [H],451.7
C-H,CC(=O)Nc1[c]ncc(CN)c1 + [H],443.0
N-H,CC(=O)Nc1cncc(C[NH])c1 + [H],421.6
C-H,[CH2]C(=O)Nc1cncc(CN)c1 + [H],409.9
N-H,CC(=O)[N]c1cncc(CN)c1 + [H],405.1
C-C,CC(=O)Nc1c[c]cnc1 + [CH2]N,400.7
C-C,[CH3] + NCc1cncc(N[C]=O)c1,370.5
C-N,C[C]=O + [NH]c1cncc(CN)c1,349.0
C-H,CC(=O)Nc1cncc([CH]N)c1 + [H],341.3
C-N,[CH2]c1cncc(NC(C)=O)c1 + [NH2],307.2

**C#CC(=O)C(=O)c1ccc(F)cc1**

bond,radicals formed,bond dissociation enthalpy (kJ/mol)
C-H,[C]#CC(=O)C(=O)c1ccc(F)cc1 + [H],556.1
C-F,C#CC(=O)C(=O)c1cc[c]cc1 + [F],530.7
C-H,C#CC(=O)C(=O)c1c[c]c(F)cc1 + [H],483.1
C-H,C#CC(=O)C(=O)c1[c]cc(F)cc1 + [H],481.6
C-C,[C]#C + O=[C]C(=O)c1ccc(F)cc1,463.3
C-C,C#CC(=O)[C]=O + Fc1cc[c]cc1,407.3
C-C,C#C[C]=O + O=[C]c1ccc(F)cc1,293.8

**CSCP**

bond,radicals formed,bond dissociation enthalpy (kJ/mol)
C-H,[CH2]SCP + [H],392.7
C-H,CS[CH]P + [H],373.0
P-H,CSC[PH] + [H],342.2
C-S,[CH3] + PC[S],297.1
C-S,C[S] + [CH2]P,288.2
C-P,[CH2]SC + [PH2],264.5

**COc1ccc(C=COCN)cc1**

bond,radicals formed,bond dissociation enthalpy (kJ/mol)
C-C,COc1cc[c]cc1 + [CH]=COCN,497.9
C-H,COc1[c]cc(C=COCN)cc1 + [H],469.4
C-H,COc1c[c]c(C=COCN)cc1 + [H],468.4
C-H,COc1ccc(C=[C]OCN)cc1 + [H],448.0
C-H,COc1ccc([C]=COCN)cc1 + [H],433.8
N-H,COc1ccc(C=COC[NH])cc1 + [H],431.8
C-O,C[O] + NCOC=Cc1cc[c]cc1,426.0
C-O,[CH]=Cc1ccc(OC)cc1 + NC[O],416.2
C-H,[CH2]Oc1ccc(C=COCN)cc1 + [H],407.3
C-H,COc1ccc(C=CO[CH]N)cc1 + [H],403.5
C-N,[CH2]OC=Cc1ccc(OC)cc1 + [NH2],373.8
C-O,[CH3] + NCOC=Cc1ccc([O])cc1,251.3
C-O,COc1ccc(C=C[O])cc1 + [CH2]N,223.5

**Oc1ccc2nc(C(F)(F)F)[nH]c2c1**

bond,radicals formed,bond dissociation enthalpy (kJ/mol)
C-F,Oc1ccc2nc([C](F)F)[nH]c2c1 + [F],496.6
C-H,Oc1[c]c2[nH]c(C(F)(F)F)nc2cc1 + [H],481.3
C-H,Oc1c[c]c2nc(C(F)(F)F)[nH]c2c1 + [H],481.3
C-H,Oc1[c]cc2nc(C(F)(F)F)[nH]c2c1 + [H],475.8
C-O,[OH] + FC(F)(F)c1nc2cc[c]cc2[nH]1,465.9
C-C,Oc1ccc2n[c][nH]c2c1 + F[C](F)F,463.0
N-H,Oc1ccc2c(c1)[N]C(C(F)(F)F)=N2 + [H],399.2
O-H,[O]c1ccc2nc(C(F)(F)F)[nH]c2c1 + [H],358.7

**NCCC=CCC(N)=O**

bond,radicals formed,bond dissociation enthalpy (kJ/mol)
N-H,[NH]C(=O)CC=CCCN + [H],478.7
C-H,NCC[C]=CCC(N)=O + [H],453.9
C-H,NCCC=[C]CC(N)=O + [H],453.3
C-C,[CH2]CN + [CH]=CCC(N)=O,439.2
C-N,NCCC=CC[C]=O + [NH2],423.8
C-C,[CH]=CCCN + [CH2]C(N)=O,420.6
N-H,[NH]CCC=CCC(N)=O + [H],418.8
C-H,N[CH]CC=CCC(N)=O + [H],389.6
C-H,NC[CH]C=CCC(N)=O + [H],372.3
C-N,[NH2] + [CH2]CC=CCC(N)=O,371.4
C-H,NCCC=C[CH]C(N)=O + [H],355.9
C-C,[CH2]C=CCCN + N[C]=O,315.8
C-C,[CH2]N + [CH2]C=CCC(N)=O,295.4